Computed enthalpies of isomers (gas phase, 298.15 K, machine-learned potential, ±1 kJ/mol)

C11H12F2O:

| isomer | enthalpy above the lowest of these (kJ/mol) |
| --- | --- |
| FC(F)[C@H]1CCC=C[C@@H]1c1ccco1 | 0.0 |
| FC(F)[C@H]1CCC=C[C@H]1c1ccco1 | 0.9 |

C12H14S:

| isomer | enthalpy above the lowest of these (kJ/mol) |
| --- | --- |
| CS/C=C(/c1ccccc1)C1CC1 | 0.0 |
| CS/C=C(\c1ccccc1)C1CC1 | 6.7 |